**Reaction enthalpies from bond strengths (calculated, gas phase, 298.15 K, bond dissociation enthalpies in kJ/mol, ±2 kJ/mol)**

CC(C)C1CCC([SiH3])C1 + Cl (hydrogen chloride) → CCl (chloromethane) + CCC1CCC([SiH3])C1: ΔH 38 kJ/mol
  broken: C-C in CC(C)C1CCC([SiH3])C1 370, Cl-H in Cl (hydrogen chloride) 431
  formed: C-Cl in CCl (chloromethane) 350, C-H in CCC1CCC([SiH3])C1 413

COC(=O)c1coc(C(C)C)n1 + [H][H] (hydrogen) → CCC (propane) + COC(=O)c1cocn1: ΔH -7 kJ/mol
  broken: C-C in COC(=O)c1coc(C(C)C)n1 470, H-H in [H][H] (hydrogen) 435
  formed: C-H in CCC (propane) 412, C-H in COC(=O)c1cocn1 500

N#Cc1cc(Cl)nc([N+](=O)[O-])n1 + O (water) → O=[N+]([O-])c1nc(O)cc(Cl)n1 + C#N (hydrogen cyanide): ΔH -16 kJ/mol
  broken: C-C in N#Cc1cc(Cl)nc([N+](=O)[O-])n1 512, O-H in O (water) 496
  formed: C-O in O=[N+]([O-])c1nc(O)cc(Cl)n1 496, C-H in C#N (hydrogen cyanide) 528